**Bond dissociation enthalpy by substituent (calculated, isolated molecules, 298.15 K, ±0.5 kcal/mol)**

substituent: molecule; product; bond dissociation enthalpy (kcal/mol)
vinyl: C=CC(C)CCS(C)(=O)=O; C=C[CH]CCS(C)(=O)=O + [CH3]; 75.5
ethynyl: C#CC(C)CCS(C)(=O)=O; C#C[CH]CCS(C)(=O)=O + [CH3]; 78.5
formyl: CC(C=O)CCS(C)(=O)=O; [CH3] + CS(=O)(=O)CC[CH]C=O; 80.8
acetyl: CC(=O)C(C)CCS(C)(=O)=O; CC(=O)[CH]CCS(C)(=O)=O + [CH3]; 81.6
cyano: CC(C#N)CCS(C)(=O)=O; [CH3] + CS(=O)(=O)CC[CH]C#N; 83.1
amino: CC(N)CCS(C)(=O)=O; [CH3] + CS(=O)(=O)CC[CH]N; 83.7
mercapto: CC(S)CCS(C)(=O)=O; [CH3] + CS(=O)(=O)CC[CH]S; 84.4
carbamoyl: CC(CCS(C)(=O)=O)C(N)=O; [CH3] + CS(=O)(=O)CC[CH]C(N)=O; 85.2
tert-butyl: CC(CCS(C)(=O)=O)C(C)(C)C; [CH3] + CC(C)(C)[CH]CCS(C)(=O)=O; 86.5
methoxy: COC(C)CCS(C)(=O)=O; CO[CH]CCS(C)(=O)=O + [CH3]; 86.8
acetamido: CC(=O)NC(C)CCS(C)(=O)=O; CC(=O)N[CH]CCS(C)(=O)=O + [CH3]; 86.9
cyclopropyl: CC(CCS(C)(=O)=O)C1CC1; [CH3] + CS(=O)(=O)CC[CH]C1CC1; 87.4
isopropyl: CC(C)C(C)CCS(C)(=O)=O; CC(C)[CH]CCS(C)(=O)=O + [CH3]; 87.6
nitro: CC(CCS(C)(=O)=O)[N+](=O)[O-]; [CH3] + CS(=O)(=O)CC[CH][N+](=O)[O-]; 89.0
chloro: CC(Cl)CCS(C)(=O)=O; [CH3] + CS(=O)(=O)CC[CH]Cl; 89.7
phosphonooxy: CC(CCS(C)(=O)=O)OP(=O)(O)O; [CH3] + CS(=O)(=O)CC[CH]OP(=O)(O)O; 90.5
acetoxy: CC(=O)OC(C)CCS(C)(=O)=O; CC(=O)O[CH]CCS(C)(=O)=O + [CH3]; 91.0
trifluoromethyl: CC(CCS(C)(=O)=O)C(F)(F)F; [CH3] + CS(=O)(=O)CC[CH]C(F)(F)F; 91.6
sulfooxy: CC(CCS(C)(=O)=O)OS(=O)(=O)O; [CH3] + CS(=O)(=O)CC[CH]OS(=O)(=O)O; 91.8
fluoro: CC(F)CCS(C)(=O)=O; [CH3] + CS(=O)(=O)CC[CH]F; 93.1